**Conformers of C#Cc1cc(C)c2c(C#C[C@H]3CC[C@H]4CSCN[C@@H]43)coc2c1 (computed, gas phase, atoms numbered as in the SMILES, hydrogens last, from a machine-learned potential, ±0.4 kJ/mol)**

conformer: shape, ΔE (kJ/mol)
1: C13 on C14 equatorial; C11 on C19 equatorial, 0.00
2: C13 on C14 equatorial; C11 on C19 equatorial, 7.43
3: differs in other angles, 20.44
4: differs in other angles, 21.49
5: differs in other angles, 21.66